Calculated positions (Å) and forces (eV/Å, ±0.009), one bond to hydrogen stretched or pressed. Atoms in the order of the SMILES, hydrogens last

molecule,bond,relaxed length (Å),length (Å),"force on H, away from its neighbour (eV/Å)",energy above the relaxed shape (eV)
O=C(CC(F)F)O/N=C/C(F)F,C10–H17,1.087,1.303,-4.037,0.538
NC(=O)CC=C=CC=O,C5–H14,1.084,1.409,-4.704,1.038
OB(O)c1ccc(Cc2ccccc2)cc1,C10–H23,1.083,0.996,3.833,0.152
COc1ccc([C@H]2O[C@H]2SC)cc1,C11–H22,1.088,0.957,6.403,0.367

O=C(CC(F)F)O/N=C/C(F)F:

O1: at (-1.158, -1.120, 0.920); force (-0.006, -0.007, 0.013)
C2: at (-0.647, -0.773, -0.098); force (0.004, 0.007, -0.006)
C3: at (-0.781, -1.458, -1.431); force (-0.001, 0.011, -0.029)
C4: at (-0.987, -2.939, -1.255); force (-0.002, -0.016, 0.021)
F5: at (0.162, -3.506, -0.806); force (-0.007, 0.010, 0.000)
F6: at (-1.263, -3.494, -2.462); force (-0.006, -0.007, -0.010)
O7: at (0.140, 0.341, -0.251); force (0.010, 0.018, -0.003)
N8: at (0.220, 1.099, 0.930); force (-0.012, -0.035, -0.034)
C9: at (1.007, 2.078, 0.746); force (-0.113, -0.067, 0.186)
C10: at (1.190, 3.002, 1.904); force (-1.725, -0.809, 2.962)
F11: at (0.795, 4.248, 1.544); force (0.043, -0.228, 0.142)
F12: at (2.506, 3.075, 2.214); force (-0.265, -0.020, 0.016)
H13: at (0.092, -1.283, -2.057); force (-0.017, -0.005, 0.018)
H14: at (-1.654, -1.040, -1.935); force (0.019, 0.001, 0.004)
H15: at (-1.784, -3.192, -0.560); force (0.017, 0.003, -0.009)
H16: at (1.533, 2.273, -0.183); force (0.003, 0.021, 0.015)
H17: at (0.518, 2.624, 2.955); force (2.059, 1.123, -3.286)

NC(=O)CC=C=CC=O:

N1: at (0.492, -0.059, -2.985); force (-0.003, 0.018, 0.013)
C2: at (1.187, -0.198, -1.828); force (-0.013, -0.015, -0.048)
O3: at (2.073, -1.015, -1.687); force (0.037, -0.025, -0.043)
C4: at (0.805, 0.777, -0.726); force (0.352, -0.156, 0.080)
C5: at (0.904, 0.118, 0.620); force (3.191, -2.031, 0.944)
C6: at (-0.034, 0.186, 1.524); force (0.539, -0.171, -0.188)
C7: at (-1.007, 0.214, 2.407); force (-0.108, -0.003, 0.098)
C8: at (-2.047, -0.829, 2.393); force (0.017, -0.004, -0.027)
O9: at (-2.979, -0.852, 3.163); force (-0.020, 0.001, 0.022)
H10: at (-0.265, 0.589, -3.074); force (0.004, -0.008, -0.004)
H11: at (0.723, -0.660, -3.755); force (-0.001, -0.005, -0.004)
H12: at (-0.188, 1.195, -0.880); force (-0.046, -0.029, 0.051)
H13: at (1.524, 1.599, -0.782); force (-0.019, -0.004, 0.004)
H14: at (2.081, -0.611, 0.883); force (-3.930, 2.423, -0.900)
H15: at (-1.080, 0.985, 3.163); force (-0.002, 0.003, -0.003)
H16: at (-1.919, -1.605, 1.619); force (0.000, 0.004, 0.005)

OB(O)c1ccc(Cc2ccccc2)cc1:

O1: at (-0.609, -0.345, 4.935); force (0.005, 0.010, 0.004)
B2: at (-0.843, -1.376, 4.078); force (-0.010, -0.025, -0.014)
O3: at (-1.474, -2.482, 4.576); force (0.007, 0.031, 0.023)
C4: at (-0.376, -1.229, 2.594); force (0.018, 0.038, 0.007)
C5: at (0.226, -0.037, 2.164); force (-0.016, -0.037, -0.026)
C6: at (0.651, 0.125, 0.854); force (-0.017, -0.030, 0.029)
C7: at (0.498, -0.905, -0.077); force (-0.013, -0.017, 0.013)
C8: at (0.993, -0.743, -1.495); force (-0.009, 0.010, -0.011)
C9: at (0.575, 0.560, -2.127); force (0.077, 0.079, -0.025)
C10: at (-0.768, 0.798, -2.422); force (2.468, 2.560, -0.759)
C11: at (-1.167, 1.998, -2.993); force (0.105, 0.056, -0.011)
C12: at (-0.225, 2.985, -3.276); force (-0.044, 0.031, -0.017)
C13: at (1.113, 2.761, -2.983); force (-0.016, -0.029, 0.019)
C14: at (1.508, 1.553, -2.412); force (0.033, 0.002, -0.007)
C15: at (-0.103, -2.092, 0.336); force (0.021, 0.038, 0.015)
C16: at (-0.531, -2.247, 1.650); force (-0.007, -0.008, -0.010)
H17: at (-0.934, -0.539, 5.817); force (-0.005, 0.001, 0.002)
H18: at (-1.619, -3.168, 3.926); force (-0.001, -0.020, -0.022)
H19: at (0.354, 0.768, 2.874); force (0.006, 0.013, 0.013)
H20: at (1.098, 1.060, 0.543); force (0.012, 0.020, -0.008)
H21: at (2.084, -0.807, -1.502); force (-0.005, -0.001, -0.001)
H22: at (0.625, -1.577, -2.094); force (0.006, -0.012, -0.001)
H23: at (-1.445, 0.097, -2.214); force (-2.610, -2.692, 0.797)
H24: at (-2.210, 2.166, -3.219); force (-0.017, 0.000, 0.000)
H25: at (-0.535, 3.920, -3.721); force (0.008, -0.010, 0.007)
H26: at (1.850, 3.521, -3.197); force (0.015, 0.011, -0.007)
H27: at (2.554, 1.381, -2.188); force (-0.007, 0.000, 0.000)
H28: at (-0.234, -2.898, -0.374); force (-0.004, -0.010, -0.008)
H29: at (-0.993, -3.188, 1.927); force (-0.001, -0.006, -0.002)

COc1ccc([C@H]2O[C@H]2SC)cc1:

C1: at (1.577, -3.829, -1.565); force (0.002, 0.006, 0.007)
O2: at (0.502, -3.087, -2.107); force (-0.006, -0.006, -0.006)
C3: at (0.023, -2.062, -1.355); force (0.016, 0.011, 0.023)
C4: at (0.517, -1.707, -0.102); force (-0.009, -0.009, -0.015)
C5: at (-0.044, -0.630, 0.580); force (-0.011, 0.026, -0.003)
C6: at (-1.092, 0.095, 0.031); force (0.014, -0.026, -0.017)
C7: at (-1.694, 1.259, 0.728); force (-0.009, -0.001, 0.005)
O8: at (-1.310, 1.501, 2.085); force (0.003, -0.008, 0.001)
C9: at (-0.938, 2.464, 1.095); force (0.002, 0.049, 0.006)
S10: at (0.764, 2.644, 0.654); force (0.019, -0.049, -0.027)
C11: at (1.206, 3.874, 1.899); force (3.470, -5.034, 0.736)
C12: at (-1.590, -0.283, -1.219); force (-0.011, 0.023, 0.006)
C13: at (-1.038, -1.345, -1.911); force (0.010, -0.017, 0.000)
H14: at (2.448, -3.193, -1.394); force (-0.009, -0.012, -0.002)
H15: at (1.821, -4.586, -2.303); force (-0.001, 0.003, -0.002)
H16: at (1.291, -4.312, -0.629); force (0.006, 0.004, -0.004)
H17: at (1.330, -2.252, 0.352); force (0.001, -0.004, -0.001)
H18: at (0.338, -0.349, 1.550); force (0.006, -0.002, 0.009)
H19: at (-2.755, 1.399, 0.542); force (-0.001, 0.000, -0.002)
H20: at (-1.472, 3.406, 1.184); force (-0.014, -0.023, -0.003)
H21: at (1.087, 3.467, 2.899); force (0.077, -0.088, 0.005)
H22: at (0.675, 4.664, 1.798); force (-3.582, 5.257, -0.737)
H23: at (2.251, 4.127, 1.737); force (0.028, -0.096, 0.021)
H24: at (-2.417, 0.264, -1.654); force (0.005, -0.004, 0.002)
H25: at (-1.413, -1.641, -2.880); force (-0.005, 0.001, -0.003)